Enthalpies of isomers, computed (isolated molecules, 298.15 K)

**C16H14O2 (±0.3 kcal/mol)**

isomer: ΔH relative to the lowest isomer listed (kcal/mol)
- O=C(O)C/C=C\c1cccc(-c2ccccc2)c1: 0.6
- O=C(O)C/C=C/c1cccc(-c2ccccc2)c1: 0.0

**C6H9F3N2O2 (±0.2 kcal/mol)**

- O=[N+]([O-])[C@H]1CCC[C@H](C(F)(F)F)N1: 0.0
- O=[N+]([O-])[C@H]1CCC[C@@H](C(F)(F)F)N1: 4.1

**C11H10N2O3 (±0.3 kcal/mol)**

- C=CCC(=O)/N=C\c1ccc([N+](=O)[O-])cc1: 3.4
- C=CCC(=O)/N=C/c1ccc([N+](=O)[O-])cc1: 0.0

**C13H18N8O2S (±0.3 kcal/mol)**

- O=C[C@]1(Cc2ncn[nH]2)CCC[C@@H]([C@H](/C=N\O)Sc2nnn[nH]2)C1: 3.4
- O=C[C@]1(Cc2ncn[nH]2)CCC[C@H]([C@H](/C=N/O)Sc2nnn[nH]2)C1: 0.0
- O=C[C@]1(Cc2ncn[nH]2)CCC[C@@H]([C@H](/C=N/O)Sc2nnn[nH]2)C1: 3.1

**C8H13NO (±0.2 kcal/mol)**

- CN(/C=C/C=O)CC1CC1: 0.0
- CN(/C=C\C=O)CC1CC1: 6.2

**C7H13NO2 (±0.5 kcal/mol)**

- CC(C)(C)CC(=O)C(N)=O: 0.0
- C[C@H]1C[C@@H](N(C)C)C(=O)O1: 19.2
- CCN(C(=O)O)C1CCC1: 16.1
- CC(C)(C)C/C=C/[N+](=O)[O-]: 83.8
- C=CCNC(=O)OCCC: 17.7